Tautomeric equilibria (computed, gas phase, 298.15 K, ±0.02 eV)

tautomer A: tautomer B, ΔH (A to B) (eV), ΔG (A to B) (eV), B at equilibrium (%)
- NC(=O)CCC(N)CCO: NC(O)=CCC(N)CCO, 0.983, 0.989, <1
- NC(=O)CCC(N)CCO: N=C(O)CCC(N)CCO, 0.674, 0.663, <1